A distorted molecule, calculated positions (Å) and forces (eV/Å, ±0.009). Atoms in the order of the SMILES, hydrogens last

CP(C)COC(=O)/C=C/CC(=O)O

Energy above the relaxed shape: 8.361 eV

Positions:
C1 1.610 1.348 -2.484
P2 2.977 0.191 -1.958
C3 3.104 0.824 -0.247
C4 1.761 -1.192 -1.504
O5 0.541 -0.853 -0.710
C6 -0.438 -0.699 -1.226
O7 -0.732 -1.094 -2.484
C8 -1.727 -0.587 -0.429
C9 -1.416 -0.112 1.044
C10 -2.549 0.068 1.865
C11 -2.596 -0.662 3.003
O12 -1.706 -1.253 3.534
O13 -3.696 -0.336 3.914
H14 2.188 2.467 -2.796
H15 0.711 1.491 -1.865
H16 1.159 0.953 -3.611
H17 3.825 1.709 -0.390
H18 2.228 0.886 0.317
H19 3.697 0.126 0.459
H20 1.479 -1.684 -2.384
H21 2.504 -1.936 -0.992
H22 -2.471 -0.344 -0.796
H23 -0.512 -0.229 1.340
H24 -2.396 1.219 2.201
H25 -3.545 -0.059 1.324
H26 -3.480 -0.760 4.724

Forces:
C1 0.938 2.058 -4.830
P2 -3.035 -0.125 0.955
C3 4.523 -0.563 0.347
C4 2.844 -0.840 0.849
O5 16.268 -1.424 7.444
C6 -18.090 -2.371 -12.112
O7 1.585 2.245 3.749
C8 16.713 0.057 12.143
C9 -6.112 -3.153 -9.927
C10 -2.669 5.471 -3.085
C11 -1.086 -0.884 8.731
O12 0.940 -1.282 -0.660
O13 0.346 0.342 -3.543
H14 -1.946 -3.087 1.121
H15 0.722 0.062 0.078
H16 1.353 1.033 3.188
H17 -1.663 -0.697 0.876
H18 -1.671 1.158 0.327
H19 -0.409 0.679 -1.489
H20 -0.961 -0.518 -1.145
H21 -2.132 1.193 0.090
H22 -12.809 3.430 -6.458
H23 5.701 -0.494 2.244
H24 -1.128 -2.232 -0.282
H25 1.297 0.662 0.471
H26 0.480 -0.720 0.919